A relaxed molecule, calculated positions (Å). Atoms in the order of the SMILES, hydrogens last

atom x y z
C1 -3.72 1.35 2.37
C2 -2.78 2.04 2.10
C3 -1.64 2.89 1.76
C4 -0.58 2.20 0.94
C5 -0.62 0.93 0.52
C6 0.41 0.29 -0.27
C7 0.30 -0.99 -0.68
N8 1.16 -1.68 -1.50
C9 1.25 -3.11 -1.25
C10 2.42 -1.05 -1.80
H11 -4.56 0.74 2.62
H12 -2.00 3.77 1.22
H13 -1.20 3.26 2.68
H14 0.28 2.82 0.68
H15 -1.49 0.33 0.78
H16 1.28 0.88 -0.53
H17 -0.58 -1.56 -0.39
H18 1.71 -3.60 -2.11
H19 0.25 -3.52 -1.12
H20 1.85 -3.34 -0.36
H21 2.25 -0.08 -2.27
H22 3.04 -0.89 -0.90
H23 2.98 -1.67 -2.50

Bonds of each atom but hydrogen, with their lengths:
C1: C2 1.20, H11 1.07
C2: C1 1.20, C3 1.46
C3: C2 1.46, C4 1.51, H12 1.09, H13 1.08
C4: C3 1.51, C5 1.34, H14 1.09
C5: C4 1.34, C6 1.45, H15 1.09
C6: C5 1.45, C7 1.35, H16 1.08
C7: C6 1.35, N8 1.37, H17 1.09
N8: C7 1.37, C9 1.45, C10 1.44
C9: N8 1.45, H18 1.09, H19 1.09, H20 1.10
C10: N8 1.44, H21 1.09, H22 1.10, H23 1.09

Double bonds: C4=C5, C6=C7
Triple bond: C1#C2

SMILES: C#CC/C=C/C=C/N(C)C